Reaction energies (computed, isolated molecules, 298.15 K, machine-learned potential, ±3 kJ/mol)

| reaction | type | reaction enthalpy (kJ/mol) |
| --- | --- | --- |
| C#Cc1cnon1 + [H][H] (hydrogen) = C=Cc1cnon1 | hydrogenation of the C#C bond to C=C | -188.6 |
| C=CC(C=O)c1ccc(F)cc1 + CN (methylamine) = C=CC(C=NC)c1ccc(F)cc1 + O (water) | imine formation with methylamine | -23.9 |